Bond dissociation enthalpy by substituent (computed, gas phase, 298.15 K, ±0.4 kcal/mol):

substituent: molecule | product | bond dissociation enthalpy (kcal/mol)
methylsulfonyl: CS(=O)(=O)CC(N)CO | CS(=O)(=O)C[C](N)CO + [H] | 87.1
hydroxymethyl: NC(CO)CCO | N[C](CO)CCO + [H] | 90.6
phenyl: NC(CO)Cc1ccccc1 | N[C](CO)Cc1ccccc1 + [H] | 91.8
formyl: NC(CO)CC=O | N[C](CO)CC=O + [H] | 91.9
isopropyl: CC(C)CC(N)CO | CC(C)C[C](N)CO + [H] | 92.6

formyl: CCC#CCC=O | CCC#C[CH]C=O + [H] | 81.7
acetamido: CCC#CCNC(C)=O | CCC#C[CH]NC(C)=O + [H] | 82.2
hydroxy: CCC#CCO | CCC#C[CH]O + [H] | 83.6
carboxy: CCC#CCC(=O)O | CCC#C[CH]C(=O)O + [H] | 84.5
methoxy: CCC#CCOC | CCC#C[CH]OC + [H] | 85.5

silyl: N#CC(N)([SiH3])CN | [C]#N + NC[C](N)[SiH3] | 106.0
dimethylamino: CN(C)C(N)(C#N)CN | CN(C)[C](N)CN + [C]#N | 110.8
methoxy: COC(N)(C#N)CN | CO[C](N)CN + [C]#N | 112.0
H: N#CC(N)CN | [C]#N + N[CH]CN | 112.3
phenoxy: N#CC(N)(CN)Oc1ccccc1 | [C]#N + NC[C](N)Oc1ccccc1 | 112.3